Computed positions (Å), relaxed molecules. Atoms in no particular order

atom x y z
O1 1.816 0.401 -0.684
H2 -0.775 -3.435 -1.446
C3 -1.165 -0.817 -1.912
H4 3.314 2.271 0.567
H5 -2.499 -3.025 -1.458
H6 -0.564 -0.003 2.680
H7 -2.103 -0.881 -2.458
H8 -0.183 -2.071 1.001
H9 1.210 2.052 1.916
C10 1.173 2.130 0.829
C11 -0.895 0.341 1.698
N12 0.042 -0.042 0.659
C13 -0.095 -1.389 0.152
H14 0.292 2.728 0.588
H15 -0.360 -1.230 -2.535
C16 1.046 0.753 0.199
H17 0.814 -1.625 -0.407
H18 -1.032 1.416 1.729
N19 -1.299 -1.528 -0.648
C20 2.415 2.821 0.313
Cl21 2.557 4.442 1.057
H22 -1.711 -3.449 0.064
H23 -1.855 -0.115 1.465
H24 -0.944 0.231 -1.723
C25 -1.578 -2.933 -0.885
H26 2.380 2.958 -0.761

Bonds of each atom but hydrogen, with their lengths:
O1: C16 1.223
C3: H7 1.087, H15 1.099, N19 1.456, H24 1.088
C10: H9 1.090, H14 1.092, C16 1.520, C20 1.512
C11: H6 1.092, N12 1.451, H18 1.084, H23 1.088
N12: C11 1.451, C13 1.446, C16 1.361
C13: H8 1.093, N12 1.446, H17 1.093, N19 1.452
C16: O1 1.223, C10 1.520, N12 1.361
N19: C3 1.456, C13 1.452, C25 1.452
C20: H4 1.084, C10 1.512, Cl21 1.789, H26 1.083
Cl21: C20 1.789
C25: H2 1.101, H5 1.089, N19 1.452, H22 1.088

Double bond: O1=C16

SMILES: CN(C)CN(C)C(=O)CCCl

Atoms in the order of the SMILES: C25, N19, C3, C13, N12, C11, C16, O1, C10, C20, Cl21


atom x y z
C1 -0.041 -1.956 -2.408
C2 -0.728 2.290 2.451
H3 -0.146 -2.362 0.955
H4 -1.321 1.865 0.442
C5 0.705 -0.091 2.314
C6 -0.735 1.532 1.287
H7 -0.444 -0.405 -4.575
C8 -0.030 -0.465 -0.046
H9 -0.048 -2.538 -3.321
C10 0.014 -0.565 -2.480
H11 -0.142 -3.677 -1.134
H12 0.078 1.244 -1.337
F13 0.022 2.564 4.658
C14 0.007 1.835 3.530
C15 -0.088 -2.597 -1.177
H16 -0.288 1.146 -3.748
C17 -0.022 0.333 1.199
C18 -0.082 -1.860 0.000
C19 0.017 0.163 -1.293
C20 0.109 0.135 -3.807
H21 -1.283 3.212 2.530
H22 1.280 -1.004 2.258
H23 1.147 0.204 -4.134
H24 1.294 0.341 4.349
C25 0.726 0.655 3.486

Bonds of each atom but hydrogen, with their lengths:
C1: H9 1.083, C10 1.394, C15 1.389
C2: C6 1.389, C14 1.383, H21 1.079
C5: C17 1.397, H22 1.080, C25 1.389
C6: C2 1.389, H4 1.081, C17 1.398
C8: C17 1.479, C18 1.397, C19 1.397
C10: C1 1.394, C19 1.392, C20 1.503
F13: C14 1.343
C14: C2 1.383, F13 1.343, C25 1.382
C15: C1 1.389, H11 1.082, C18 1.389
C17: C5 1.397, C6 1.398, C8 1.479
C18: H3 1.081, C8 1.397, C15 1.389
C19: C8 1.397, C10 1.392, H12 1.084
C20: H7 1.090, C10 1.503, H16 1.088, H23 1.090
C25: C5 1.389, C14 1.382, H24 1.080

Aromatic bonds: C1:C10, C1:C15, C2:C6, C2:C14, C5:C17, C5:C25, C6:C17, C8:C18, C8:C19, C10:C19, C14:C25, C15:C18

SMILES: Cc1cccc(-c2ccc(F)cc2)c1

Atoms in the order of the SMILES: C20, C10, C1, C15, C18, C8, C17, C6, C2, C14, F13, C25, C5, C19


atom x y z
S1 -1.683 -1.539 -1.530
C2 0.073 0.031 -0.264
C3 -0.833 1.071 1.648
H4 -0.495 0.740 -0.875
O5 2.446 0.521 -0.415
H6 2.101 0.953 0.380
H7 -0.148 -1.974 0.087
N8 -0.706 -1.177 -0.192
O9 0.333 0.564 1.009
O10 1.572 -0.911 -1.878
C11 1.438 -0.182 -0.937
H12 -1.560 0.275 1.799
H13 -1.280 1.863 1.044
H14 -0.513 1.473 2.603
H15 -0.745 -1.707 -2.480

Bonds of each atom but hydrogen, with their lengths:
S1: N8 1.696, H15 1.346
C2: H4 1.095, N8 1.439, O9 1.404, C11 1.537
C3: O9 1.423, H12 1.089, H13 1.092, H14 1.084
O5: H6 0.968, C11 1.335
N8: S1 1.696, C2 1.439, H7 1.012
O9: C2 1.404, C3 1.423
O10: C11 1.198
C11: C2 1.537, O5 1.335, O10 1.198

Double bond: O10=C11

SMILES: CO[C@H](NS)C(=O)O

Atoms in the order of the SMILES: C3, O9, C2, N8, S1, C11, O10, O5


atom x y z
H1 -0.582 0.090 2.997
H2 -2.113 2.330 1.613
C3 2.102 -1.970 -0.967
C4 -0.204 -1.231 -0.451
H5 2.340 -2.053 0.093
H6 -0.485 -2.278 -0.508
H7 1.669 -0.570 -3.272
H8 -0.506 2.815 0.101
C9 -0.150 1.796 -0.037
C10 0.757 -0.778 -2.709
H11 -0.006 1.622 -1.101
H12 0.035 0.013 -2.913
N13 -1.161 0.889 0.465
H14 1.458 0.056 -0.868
H15 -1.907 -1.003 0.701
H16 1.733 -2.940 -1.305
C17 -1.005 1.093 2.951
C18 1.049 -0.891 -1.212
H19 0.336 -1.713 -3.082
H20 -1.613 1.280 3.838
H21 0.811 1.703 0.477
H22 -2.734 0.691 1.797
H23 3.020 -1.750 -1.513
C24 -1.821 1.282 1.691
F25 0.054 1.994 2.971
C26 -1.073 -0.477 0.246

Bonds of each atom but hydrogen, with their lengths:
C3: H5 1.090, H16 1.091, C18 1.527, H23 1.091
C4: H6 1.086, C18 1.505, C26 1.345
C9: H8 1.088, H11 1.088, N13 1.448, H21 1.094
C10: H7 1.092, H12 1.090, C18 1.529, H19 1.091
N13: C9 1.448, C24 1.447, C26 1.386
C17: H1 1.090, H20 1.092, C24 1.513, F25 1.391
C18: C3 1.527, C4 1.505, C10 1.529, H14 1.087
C24: H2 1.091, N13 1.447, C17 1.513, H22 1.093
F25: C17 1.391
C26: C4 1.345, N13 1.386, H15 1.086

Double bond: C4=C26

SMILES: CC(C)/C=C\N(C)CCF

Atoms in the order of the SMILES: C3, C18, C10, C4, C26, N13, C9, C24, C17, F25


atom x y z
C1 -0.200 -0.241 -1.405
F2 0.397 -2.787 -2.643
C3 -1.439 -0.437 2.175
H4 0.738 1.473 -4.081
C5 -0.454 0.103 0.035
N6 0.672 0.856 -3.287
O7 -1.225 1.771 -2.371
H8 1.122 -2.711 -0.771
H9 -1.713 -1.595 0.390
C10 -0.855 0.683 2.762
C11 -0.362 0.934 -2.365
H12 0.395 2.387 2.395
H13 2.318 -2.574 -2.092
O14 2.549 -0.404 -3.720
H15 -2.056 -1.093 2.776
H16 1.918 -0.401 -0.963
H17 -1.992 1.619 4.323
C18 1.329 -2.277 -1.748
C19 -1.095 1.010 4.209
H20 0.742 1.891 0.017
C21 1.210 -0.776 -1.707
H22 -0.260 1.570 4.627
C23 -1.244 -0.723 0.828
H24 -0.932 -0.982 -1.735
C25 -0.066 1.509 1.961
C26 0.133 1.226 0.618
H27 -1.231 0.106 4.798
C28 1.599 -0.136 -3.032

Bonds of each atom but hydrogen, with their lengths:
C1: C5 1.502, C11 1.526, C21 1.538, H24 1.093
F2: C18 1.389
C3: C10 1.393, H15 1.083, C23 1.391
C5: C1 1.502, C23 1.391, C26 1.395
N6: H4 1.008, C11 1.388, C28 1.381
O7: C11 1.202
C10: C3 1.393, C19 1.503, C25 1.395
C11: C1 1.526, N6 1.388, O7 1.202
O14: C28 1.203
C18: F2 1.389, H8 1.089, H13 1.088, C21 1.506
C19: C10 1.503, H17 1.090, H22 1.089, H27 1.087
C21: C1 1.538, H16 1.093, C18 1.506, C28 1.522
C23: C3 1.391, C5 1.391, H9 1.083
C25: C10 1.395, H12 1.082, C26 1.387
C26: C5 1.395, H20 1.084, C25 1.387
C28: N6 1.381, O14 1.203, C21 1.522

Double bonds: O7=C11, O14=C28
Aromatic bonds: C3:C10, C3:C23, C5:C23, C5:C26, C10:C25, C25:C26

SMILES: Cc1ccc([C@H]2C(=O)NC(=O)[C@@H]2CF)cc1

Atoms in the order of the SMILES: C19, C10, C3, C23, C5, C1, C11, O7, N6, C28, O14, C21, C18, F2, C26, C25


atom x y z
P1 -0.203 0.905 1.421
C2 0.056 -1.112 -1.720
H3 3.158 -1.476 -0.368
H4 -1.372 -0.920 2.462
C5 -0.884 -0.799 1.495
H6 1.455 -2.685 -1.722
C7 -1.736 1.834 1.051
C8 2.212 -0.994 -0.565
H9 -2.261 1.451 0.178
C10 0.636 0.892 -0.282
H11 -1.498 2.884 0.891
H12 0.746 1.956 -0.501
C13 1.954 0.232 -0.079
H14 -0.665 -1.606 -2.357
C15 1.225 -1.686 -1.375
H16 -2.377 1.761 1.930
H17 2.682 0.750 0.531
H18 -1.609 -1.000 0.706
O19 -1.197 0.872 -1.805
H20 -0.072 -1.524 1.435
C21 -0.250 0.268 -1.324

Bonds of each atom but hydrogen, with their lengths:
P1: C5 1.837, C7 1.830, C10 1.898
C2: H14 1.082, C15 1.347, C21 1.468
C5: P1 1.837, H4 1.090, H18 1.090, H20 1.090
C7: P1 1.830, H9 1.088, H11 1.088, H16 1.090
C8: H3 1.080, C13 1.344, C15 1.452
C10: P1 1.898, H12 1.092, C13 1.488, C21 1.503
C13: C8 1.344, C10 1.488, H17 1.082
C15: C2 1.347, H6 1.082, C8 1.452
O19: C21 1.222
C21: C2 1.468, C10 1.503, O19 1.222

Double bonds: C2=C15, C8=C13, O19=C21

SMILES: CP(C)[C@H]1C=CC=CC1=O

Atoms in the order of the SMILES: C5, P1, C7, C10, C13, C8, C15, C2, C21, O19